Calculated bonds broken and formed (gas phase, 298.15 K, bond dissociation enthalpies in kJ/mol, ±2 kJ/mol):

CC(=O)NC=C(O)Cc1ccc(F)cc1 + hydrogen ([H][H]) -> acetamide (CC(N)=O) + C=C(O)Cc1ccc(F)cc1: ΔH -31.2 kJ/mol
  broken: N-C in CC(=O)NC=C(O)Cc1ccc(F)cc1 475.4, H-H in hydrogen ([H][H]) 435.4
  formed: N-H in acetamide (CC(N)=O) 466.9, C-H in C=C(O)Cc1ccc(F)cc1 475.1

CN(C)c1ccc(F)[nH]1 + ammonia (N) -> CN(C)c1ccc(N)[nH]1 + hydrogen fluoride (F): ΔH -35.6 kJ/mol
  broken: C-F in CN(C)c1ccc(F)[nH]1 536.2, N-H in ammonia (N) 448.6
  formed: C-N in CN(C)c1ccc(N)[nH]1 450.1, F-H in hydrogen fluoride (F) 570.3